Computed positions (Å), relaxed positions (Å), forces (eV/Å, ±0.009) and work on the way back, half of force times distance (eV), a distorted molecule. Atoms in the order of the SMILES, hydrogens last

# C=C(C)[C@H](O)/C=C\C(=O)c1ccc(Cl)cc1

atom x y z x0 y0 z0 Fx Fy Fz work
C1 1.175 0.446 4.569 1.133 0.427 4.547 -0.244 -2.040 -1.872 0.045
C2 0.731 0.837 3.370 0.658 0.827 3.369 -0.960 0.190 0.184 0.034
C3 0.304 2.278 3.084 0.284 2.249 3.074 -0.518 -1.352 1.952 0.015
C4 0.464 -0.141 2.226 0.450 -0.131 2.228 0.796 2.641 -0.935 0.007
O5 0.704 -1.404 2.571 0.697 -1.458 2.645 0.933 -3.353 1.229 0.133
C6 1.368 0.240 1.029 1.365 0.217 1.070 -2.690 -1.142 0.724 0.032
C7 1.149 -0.113 -0.231 1.166 -0.141 -0.206 0.495 -0.833 -0.348 0.012
C8 0.025 -1.034 -0.664 0.016 -0.963 -0.649 -0.108 2.957 -2.108 0.090
O9 -0.546 -1.801 0.049 -0.499 -1.791 0.091 -0.194 -1.415 1.492 0.020
C10 -0.559 -0.763 -2.067 -0.495 -0.778 -2.035 1.464 -1.816 2.300 0.097
C11 -1.379 -1.729 -2.596 -1.361 -1.739 -2.562 -1.227 -1.045 -1.665 -0.034
C12 -1.877 -1.644 -3.942 -1.877 -1.597 -3.840 4.365 2.877 6.260 0.387
C13 -1.535 -0.504 -4.549 -1.531 -0.476 -4.587 0.582 2.179 -3.303 0.094
Cl14 -2.107 -0.327 -6.187 -2.176 -0.287 -6.179 -0.355 0.148 -0.430 0.013
C15 -0.672 0.501 -4.138 -0.682 0.499 -4.080 0.098 -4.136 5.527 0.164
C16 -0.123 0.287 -2.780 -0.161 0.337 -2.802 -1.941 1.556 -4.750 0.128
H17 1.392 -0.622 4.721 1.376 -0.610 4.722 -0.039 0.668 0.061 0.004
H18 1.256 1.112 5.357 1.272 1.135 5.352 0.296 1.170 1.371 0.012
H19 0.441 2.902 3.987 0.450 2.882 3.942 0.100 -0.292 -0.543 0.016
H20 0.912 2.616 2.301 0.865 2.652 2.241 0.447 0.983 -1.289 0.046
H21 -0.770 2.283 2.858 -0.768 2.320 2.789 0.332 0.175 -0.360 0.016
H22 -0.559 -0.108 1.903 -0.588 -0.036 1.890 -0.832 0.855 -0.181 0.044
H23 0.377 -1.978 1.864 0.372 -2.005 1.919 0.039 0.222 0.156 0.001
H24 2.209 0.782 1.244 2.259 0.779 1.312 1.994 1.382 0.528 0.066
H25 1.950 0.235 -0.888 1.881 0.156 -0.960 -0.665 -0.438 -0.492 0.058
H26 -1.644 -2.589 -1.988 -1.621 -2.593 -1.954 0.040 0.177 -0.014 0.000
H27 -2.559 -2.267 -4.198 -2.541 -2.337 -4.259 -4.033 -3.978 -2.335 0.174
H28 -0.445 1.337 -4.637 -0.436 1.362 -4.677 0.656 2.684 -2.077 0.078
H29 0.487 1.054 -2.440 0.491 1.100 -2.401 1.166 0.974 0.917 0.043

Sum of the work: 1.794 eV. Energy above the relaxed shape: 1.794 eV